# Geometry, calculated (isolated molecules, Å, at the energy minimum)

22
C8H13N
H 4.006 1.001 1.365
H 1.987 -0.063 0.644
C -2.059 -1.398 -0.068
C -2.145 -2.728 -0.233
H -1.264 -3.325 -0.428
H -3.207 -0.054 1.157
C -0.610 0.604 0.007
C -3.287 -0.578 0.203
H 4.772 2.337 0.342
N 0.572 1.306 -0.139
C 2.960 1.539 -0.381
H -3.432 0.176 -0.572
H 0.089 -1.352 -0.350
C 3.965 1.634 0.488
H -3.095 -3.239 -0.176
H -4.170 -1.211 0.233
C -0.769 -0.724 -0.146
H 0.627 2.144 0.416
H 1.768 -0.068 -1.105
H -1.462 1.235 0.223
C 1.824 0.581 -0.228
H 2.930 2.184 -1.252

Structure: C=CCN/C=C/C(=C)C